# Tautomers (calculated, gas phase, 298.15 K, machine-learned potential, ±2 kJ/mol)

| tautomer A | tautomer B | ΔH (A to B) (kJ/mol) | ΔG (A to B) (kJ/mol) |
| --- | --- | --- | --- |
| CC(C)(C)N1CCC(F)CC1=O | CC(C)(C)N1CCC(F)C=C1O | 90.0 | 90.1 |
| Oc1cnc(Cc2ccccc2)nc1 | O=C1C=NC(Cc2ccccc2)=NC1 | 82.6 | 80.3 |
| Oc1cnc(Cc2ccccc2)nc1 | O=C1C=NC(=Cc2ccccc2)NC1 | 86.5 | 86.5 |
| Oc1cnc(Cc2ccccc2)nc1 | OC1=CNC(=Cc2ccccc2)N=C1 | 99.0 | 97.5 |
| ON=Cc1ccc(Cl)cc1 | O=NCc1ccc(Cl)cc1 | 76.9 | 75.2 |
| C=CC(C=O)c1ccc([N+](=O)[O-])cc1 | C=CC(=CO)c1ccc([N+](=O)[O-])cc1 | -0.4 | 2.1 |
| CC(=O)CC(CO)CC=O | C=C(O)CC(C=CO)CO | 80.9 | 82.6 |
| CC(=O)CC(CO)CC=O | CC(O)=CC(CO)CC=O | 42.6 | 38.0 |
| CC(=O)CC(CO)CC=O | CC(O)=CC(C=CO)CO | 76.4 | 74.6 |
| CC(=O)CC(CO)CC=O | CC(=O)CC(C=CO)CO | 18.7 | 15.2 |
| CC(=O)NC1CC(=O)N(N)C1 | C=C(O)NC1C=C(O)N(N)C1 | 194.0 | 201.4 |
| CC(=O)NC1CC(=O)N(N)C1 | C=C(O)NC1CC(=O)N(N)C1 | 101.8 | 106.4 |
| CC(=O)NC1CC(=O)N(N)C1 | CC(O)=NC1C=C(O)N(N)C1 | 149.4 | 159.5 |
| CC(=O)NC1CC(=O)N(N)C1 | CC(O)=NC1CC(=O)N(N)C1 | 51.8 | 53.2 |